Geometry and vibrations of CSCSSCc1cccs1, C7H10S4 (computed, isolated molecules, Å, at the energy minimum):

21
CSCSSCc1cccs1
C 1.212 0.373 1.694
C -0.776 -0.209 -1.339
C 1.174 -2.291 1.028
H 1.609 -2.024 0.068
H 1.484 -3.298 1.296
H 0.089 -2.248 0.971
C -2.629 0.049 0.026
C -1.869 -0.838 -0.681
H -3.515 -0.147 0.605
S 1.778 -1.203 2.330
H 1.282 1.096 2.503
S -2.026 1.647 -0.109
S 2.311 0.893 0.334
H -0.046 -0.726 -1.944
H -2.083 -1.895 -0.734
H 0.886 1.630 -2.400
C -0.731 1.142 -1.125
H 0.184 0.305 1.342
C 0.310 2.089 -1.600
S 1.474 2.632 -0.293
H -0.118 3.021 -1.971

Vibrational wavenumbers, cm⁻¹: 41, 55, 57, 70, 97, 135, 150, 179, 193, 233, 299, 305, 332, 494, 528, 568, 608, 662, 708, 714, 716, 724, 762, 772, 836, 845, 869, 891, 916, 983, 996, 1057, 1095, 1131, 1138, 1210, 1217, 1254, 1282, 1357, 1393, 1440, 1459, 1472, 1481, 1490, 1576, 3047, 3054, 3071, 3121, 3140, 3144, 3149, 3208, 3222, 3254
Zero-point energy: 408 kJ/mol
Entropy at 298.15 K (vibrations below 60 cm^-1 counted as 60): 488.6 J/(mol K)
Rotational constants (GHz): 0.787, 0.544, 0.381